Relaxed molecules, calculated positions (Å). Atoms in no particular order

{"atoms": ["H", "C", "N", "C", "C", "H", "H", "H", "O", "C", "H", "O", "H", "C", "H", "H", "O", "C", "C", "H"],
 "positions": [[-0.002, 1.39, -2.957], [-0.407, -0.451, -0.239], [0.107, 0.823, -2.131], [-0.955, 0.47, -1.322], [-0.988, -0.122, 1.105], [-2.794, -0.365, 2.337], [2.886, 0.502, 0.525], [1.436, 1.465, 0.792], [2.383, 0.545, -2.268], [1.125, -0.348, -0.369], [-0.732, -1.461, -0.502], [-0.824, -1.136, 2.098], [-2.591, -1.62, 1.01], [1.821, 0.447, 0.735], [1.671, -0.033, 1.699], [1.581, -1.334, -0.435], [-2.096, 0.825, -1.472], [-2.145, -0.845, 1.618], [1.341, 0.361, -1.696], [-0.818, 0.885, 1.47]]}

Bonds of each atom but hydrogen, with their lengths:
C2: C4 1.524, C5 1.501, C10 1.541, H11 1.093
N3: H1 1.008, C4 1.381, C19 1.388
C4: C2 1.524, N3 1.381, O17 1.204
C5: C2 1.501, O12 1.429, C18 1.458, H20 1.085
O9: C19 1.203
C10: C2 1.541, C14 1.528, H16 1.088, C19 1.520
O12: C5 1.429, C18 1.435
C14: H7 1.087, H8 1.090, C10 1.528, H15 1.087
O17: C4 1.204
C18: C5 1.458, H6 1.081, O12 1.435, H13 1.081
C19: N3 1.388, O9 1.203, C10 1.520

Double bonds: C4=O17, O9=C19

SMILES: C[C@@H]1C(=O)NC(=O)[C@@H]1[C@H]1CO1

Atoms in the order of the SMILES: C14, C10, C19, O9, N3, C4, O17, C2, C5, C18, O12

---

{"atoms": ["H", "S", "C", "H", "H", "C", "C", "O", "H", "O", "H", "H", "H", "O", "H", "O", "S", "C", "H", "H"],
 "positions": [[2.697, 1.793, -0.66], [-1.571, -1.594, 0.418], [2.003, -0.8, 0.396], [1.396, 1.543, -1.878], [1.573, 3.114, -1.058], [1.678, 2.037, -0.95], [-2.824, -0.37, 0.366], [-0.817, 1.969, -0.125], [-2.993, -0.018, 1.378], [-0.313, -0.781, 0.988], [-3.711, -0.86, -0.027], [-2.49, 0.443, -0.272], [1.938, -1.885, 0.359], [-1.262, -2.013, -0.91], [0.328, -0.414, -0.947], [-1.876, -2.537, 1.432], [0.53, 1.577, 0.353], [0.644, -0.227, 0.08], [2.325, -0.505, 1.393], [2.742, -0.475, -0.333]]}

Bonds of each atom but hydrogen, with their lengths:
S2: C7 1.752, O10 1.603, O14 1.426, O16 1.418
C3: H13 1.088, C18 1.508, H19 1.088, H20 1.088
C6: H1 1.087, H4 1.088, H5 1.087, S17 1.796
C7: S2 1.752, H9 1.085, H11 1.087, H12 1.086
O8: S17 1.482
O10: S2 1.603, C18 1.431
O14: S2 1.426
O16: S2 1.418
S17: C6 1.796, O8 1.482, C18 1.828
C18: C3 1.508, O10 1.431, H15 1.091, S17 1.828

Double bonds: S2=O14, S2=O16, O8=S17

C18 [C@@H]: H15, O10, S17 clockwise seen from C3

SMILES: C[C@@H](OS(C)(=O)=O)[S@@](C)=O

Atoms in the order of the SMILES: C3, C18, O10, S2, C7, O14, O16, S17, C6, O8

---

{"atoms": ["H", "H", "F", "C", "C", "C", "C", "H", "C", "H", "C", "C", "C", "H", "H", "C", "H", "H", "H", "H", "H", "C", "H", "H", "C", "H", "H", "H", "C", "H", "Si"],
 "positions": [[-2.365, -1.27, -3.141], [1.125, -1.289, -3.906], [-0.787, 3.654, 3.62], [0.973, 2.404, 2.695], [0.513, -1.864, 0.456], [-1.219, 1.429, 3.002], [1.421, 1.201, 2.163], [1.628, 3.257, 2.8], [-0.754, 0.235, 2.464], [0.391, -2.717, -3.181], [-0.345, 2.496, 3.1], [-0.709, -1.525, -0.334], [0.585, 0.949, -1.562], [-1.377, -0.857, 0.21], [1.518, 0.774, -1.023], [1.079, -1.151, 1.441], [1.793, -1.962, -2.421], [-2.527, 0.288, -2.331], [-0.041, 1.587, -0.936], [0.821, 1.499, -2.475], [1.043, -2.755, 0.137], [-1.845, -0.341, -2.904], [-1.273, -2.432, -0.567], [-1.419, -0.614, 2.408], [0.565, 0.105, 2.022], [2.028, -1.498, 1.833], [-1.633, 0.171, -3.843], [-2.237, 1.536, 3.35], [0.865, -1.76, -2.957], [2.45, 1.114, 1.84], [-0.268, -0.662, -1.955]]}

Bonds of each atom but hydrogen, with their lengths:
F3: C11 1.344
C4: C7 1.390, H8 1.081, C11 1.382
C5: C12 1.494, C16 1.341, H21 1.085
C6: C9 1.390, C11 1.383, H28 1.081
C7: C4 1.390, C25 1.398, H30 1.082
C9: C6 1.390, H24 1.080, C25 1.397
C11: F3 1.344, C4 1.382, C6 1.383
C12: C5 1.494, H14 1.090, H23 1.093, Si31 1.889
C13: H15 1.092, H19 1.091, H20 1.092, Si31 1.865
C16: C5 1.341, C25 1.476, H26 1.084
C22: H1 1.091, H18 1.090, H27 1.090, Si31 1.868
C25: C7 1.398, C9 1.397, C16 1.476
C29: H2 1.091, H10 1.091, H17 1.091, Si31 1.869
Si31: C12 1.889, C13 1.865, C22 1.868, C29 1.869

Double bond: C5=C16
Aromatic bonds: C4:C7, C4:C11, C6:C9, C6:C11, C7:C25, C9:C25

C5=C16 Z: C12 and C25 on the same side

SMILES: C[Si](C)(C)C/C=C\c1ccc(F)cc1

Atoms in the order of the SMILES: C29, Si31, C22, C13, C12, C5, C16, C25, C9, C6, C11, F3, C4, C7

---

{"atoms": ["C", "C", "H", "N", "C", "O", "H", "H", "C", "O", "O", "C"],
 "positions": [[-0.012, 1.077, 1.12], [-0.346, 0.645, -0.097], [-0.886, -1.23, -0.944], [-1.11, 1.573, -0.863], [0.807, -1.465, 0.282], [0.289, 1.424, 2.171], [2.017, -2.608, 1.82], [0.59, -0.539, -1.594], [1.45, -2.064, 1.105], [-1.441, 1.225, -1.986], [-1.38, 2.652, -0.34], [0.023, -0.69, -0.675]]}

Bonds of each atom but hydrogen, with their lengths:
C1: C2 1.334, O6 1.147
C2: C1 1.334, N4 1.425, C12 1.501
N4: C2 1.425, O10 1.221, O11 1.229
C5: C9 1.204, C12 1.460
O6: C1 1.147
C9: C5 1.204, H7 1.062
O10: N4 1.221
O11: N4 1.229
C12: C2 1.501, H3 1.091, C5 1.460, H8 1.090

Double bonds: C1=C2, C1=O6, N4=O10
Triple bond: C5#C9

SMILES: C#CCC(=C=O)[N+](=O)[O-]

Atoms in the order of the SMILES: C9, C5, C12, C2, C1, O6, N4, O10, O11